# Reaction enthalpies from bond strengths (calculated, isolated molecules, 298.15 K, bond dissociation enthalpies in kJ/mol, ±2 kJ/mol)

C=CCOC(=O)CC(=C)C + O (water) -> C=C(C)CC(=O)OO + C=CC (propene): ΔH 247.8 kJ/mol
  broken: O-C in C=CCOC(=O)CC(=C)C 308.4, O-H in O (water) 496.4
  formed: O-O in C=C(C)CC(=O)OO 191.4, C-H in C=CC (propene) 365.6